Bond dissociation enthalpies (computed, gas phase, 298.15 K, some bonds left out, ±0.02 eV)

SC1CCCC(Cc2ccccc2)N1:

bond,radicals formed,bond dissociation enthalpy (eV)
C-H,SC1CCCC(Cc2cc[c]cc2)N1 + [H],4.897
C-H,SC1CCCC(Cc2c[c]ccc2)N1 + [H],4.879
C-H,SC1CCCC(Cc2[c]cccc2)N1 + [H],4.876
C-C,[CH2]C1CCCC(S)N1 + [c]1ccccc1,4.538
C-H,SC1[CH]CCC(Cc2ccccc2)N1 + [H],4.378
C-H,SC1CC[CH]C(Cc2ccccc2)N1 + [H],4.370
C-H,SC1C[CH]CC(Cc2ccccc2)N1 + [H],4.293
N-H,SC1CCCC(Cc2ccccc2)[N]1 + [H],4.241
C-H,SC1CCC[C](Cc2ccccc2)N1 + [H],3.976
C-H,SC1CCCC([CH]c2ccccc2)N1 + [H],3.958
C-H,S[C]1CCCC(Cc2ccccc2)N1 + [H],3.842
S-H,[S]C1CCCC(Cc2ccccc2)N1 + [H],3.783
C-C,SC1CCC[CH]N1 + [CH2]c1ccccc1,3.168
C-S,[SH] + [CH]1CCCC(Cc2ccccc2)N1,3.013

CC(=O)c1cc(C(C)(C)C)no1:

bond,radicals formed,bond dissociation enthalpy (eV)
C-H,CC(=O)c1[c]c(C(C)(C)C)no1 + [H],5.275
C-C,CC(=O)c1c[c]no1 + C[C](C)C,4.647
C-C,C[C]=O + CC(C)(C)c1c[c]on1,4.470
C-H,[CH2]C(C)(C)c1cc(C(C)=O)on1 + [H],4.457
C-H,[CH2]C(=O)c1cc(C(C)(C)C)no1 + [H],4.157
C-C,[CH3] + CC(C)(C)c1cc([C]=O)on1,3.843
C-C,C[C](C)c1cc(C(C)=O)on1 + [CH3],3.384

C=CC=C(F)C(=O)CF:

bond,radicals formed,bond dissociation enthalpy (eV)
C-F,C=CC=[C]C(=O)CF + [F],5.367
C-C,[CH]=C + [CH]=C(F)C(=O)CF,5.239
C-H,[CH]=CC=C(F)C(=O)CF + [H],4.894
C-H,C=C[C]=C(F)C(=O)CF + [H],4.634
C-F,[CH2]C(=O)C(F)=CC=C + [F],4.402
C-H,C=[C]C=C(F)C(=O)CF + [H],4.297
C-C,C=CC=[C]F + O=[C]CF,4.284
C-H,C=CC=C(F)C(=O)[CH]F + [H],3.915
C-C,C=CC=C(F)[C]=O + [CH2]F,3.597

O=C(O)COC(=O)C(O)CO:

bond,radicals formed,bond dissociation enthalpy (eV)
O-H,[O]C(=O)COC(=O)C(O)CO + [H],4.855
C-O,O=[C]COC(=O)C(O)CO + [OH],4.748
O-H,[O]C(CO)C(=O)OCC(=O)O + [H],4.710
O-H,[O]CC(O)C(=O)OCC(=O)O + [H],4.688
C-O,[O]CC(=O)O + O=[C]C(O)CO,4.476
C-O,[CH2]C(O)C(=O)OCC(=O)O + [OH],4.223
C-H,O=C(O)COC(=O)C(O)[CH]O + [H],4.163
C-H,O=C(O)[CH]OC(=O)C(O)CO + [H],4.127
C-C,O=[C]OCC(=O)O + O[CH]CO,3.985
C-O,O=C(O)COC(=O)[CH]CO + [OH],3.979
C-C,O=[C]O + [CH2]OC(=O)C(O)CO,3.919
C-O,[CH2]C(=O)O + [O]C(=O)C(O)CO,3.738
C-H,O=C(O)COC(=O)[C](O)CO + [H],3.737
C-C,O=C(O)COC(=O)[CH]O + [CH2]O,3.247

C=CC1CC(C=C)C(=O)O1:

bond,radicals formed,bond dissociation enthalpy (eV)
C-H,[CH]=CC1CC(C=C)C(=O)O1 + [H],4.843
C-H,[CH]=CC1CC(C=C)OC1=O + [H],4.811
C-H,C=[C]C1CC(C=C)C(=O)O1 + [H],4.746
C-H,C=[C]C1CC(C=C)OC1=O + [H],4.713
C-H,C=CC1[CH]C(C=C)C(=O)O1 + [H],4.346
C-C,[CH]=C + C=CC1C[CH]OC1=O,4.319
C-C,C=CC1C[CH]C(=O)O1 + [CH]=C,4.136
C-H,C=C[C]1CC(C=C)C(=O)O1 + [H],3.571
C-H,C=C[C]1CC(C=C)OC1=O + [H],3.474

Oc1cccc(NCc2ccccc2)c1:

bond,radicals formed,bond dissociation enthalpy (eV)
C-H,Oc1[c]ccc(NCc2ccccc2)c1 + [H],4.958
C-H,Oc1cc[c]c(NCc2ccccc2)c1 + [H],4.941
C-H,Oc1[c]c(NCc2ccccc2)ccc1 + [H],4.939
C-H,Oc1cccc(NCc2cc[c]cc2)c1 + [H],4.894
C-H,Oc1c[c]cc(NCc2ccccc2)c1 + [H],4.877
C-H,Oc1cccc(NCc2[c]cccc2)c1 + [H],4.873
C-H,Oc1cccc(NCc2c[c]ccc2)c1 + [H],4.872
C-O,[OH] + [c]1cccc(NCc2ccccc2)c1,4.838
C-N,Oc1c[c]ccc1 + [NH]Cc1ccccc1,4.400
C-C,[CH2]Nc1cccc(O)c1 + [c]1ccccc1,4.068
N-H,Oc1cccc([N]Cc2ccccc2)c1 + [H],3.881
O-H,[O]c1cccc(NCc2ccccc2)c1 + [H],3.749
C-H,Oc1cccc(N[CH]c2ccccc2)c1 + [H],3.477
C-N,[NH]c1cccc(O)c1 + [CH2]c1ccccc1,2.646

CCC(=Cc1c[nH]cn1)n1nc(F)nc1C(=O)c1nnns1:

bond,radicals formed,bond dissociation enthalpy (eV)
C-F,CCC(=Cc1c[nH]cn1)n1n[c]nc1C(=O)c1nnns1 + [F],5.703
C-C,[CH]=C(CC)n1nc(F)nc1C(=O)c1nnns1 + [c]1c[nH]cn1,5.668
C-H,CCC(=Cc1[c][nH]cn1)n1nc(F)nc1C(=O)c1nnns1 + [H],5.254
C-H,CCC(=Cc1c[nH][c]n1)n1nc(F)nc1C(=O)c1nnns1 + [H],5.115
C-N,CC[C]=Cc1c[nH]cn1 + O=C(C1=NC(F)=N[N]1)c1nnns1,4.847
C-H,CCC(=[C]c1c[nH]cn1)n1nc(F)nc1C(=O)c1nnns1 + [H],4.769
C-C,CCC(=Cc1c[nH]cn1)n1[c]nc(F)n1 + O=[C]c1nnns1,4.576
C-C,[CH2]C + O=C(c1nnns1)c1nc(F)nn1[C]=Cc1c[nH]cn1,4.503
C-H,[CH2]CC(=Cc1c[nH]cn1)n1nc(F)nc1C(=O)c1nnns1 + [H],4.423
C-C,CCC(=Cc1c[nH]cn1)n1nc(F)nc1[C]=O + [c]1nnns1,4.416
N-H,CCC(=CC1=C[N]C=N1)n1nc(F)nc1C(=O)c1nnns1 + [H],4.044
C-H,C[CH]C(=Cc1c[nH]cn1)n1nc(F)nc1C(=O)c1nnns1 + [H],3.641
C-C,[CH3] + [CH2]C(=Cc1c[nH]cn1)n1nc(F)nc1C(=O)c1nnns1,3.236

C#CC1CCCCC1Sc1c[nH]c(CCO)c1[Si](C)(C)CF:

bond,radicals formed,bond dissociation enthalpy (eV)
C-H,[C]#CC1CCCCC1Sc1c[nH]c(CCO)c1[Si](C)(C)CF + [H],5.745
C-C,[C]#C + C[Si](C)(CF)c1c(SC2[CH]CCCC2)c[nH]c1CCO,5.331
C-H,C#CC1CCCCC1Sc1[c][nH]c(CCO)c1[Si](C)(C)CF + [H],5.191
C-Si,C#CC1CCCCC1Sc1[c]c(CCO)[nH]c1 + C[Si](C)CF,4.958
C-C,C#CC1CCCCC1Sc1c[nH][c]c1[Si](C)(C)CF + [CH2]CO,4.837
C-F,C#CC1CCCCC1Sc1c[nH]c(CCO)c1[Si]([CH2])(C)C + [F],4.572
O-H,C#CC1CCCCC1Sc1c[nH]c(CC[O])c1[Si](C)(C)CF + [H],4.564
C-H,C#CC1[CH]CCCC1Sc1c[nH]c(CCO)c1[Si](C)(C)CF + [H],4.352
C-H,C#CC1C[CH]CCC1Sc1c[nH]c(CCO)c1[Si](C)(C)CF + [H],4.307
C-H,C#CC1CC[CH]CC1Sc1c[nH]c(CCO)c1[Si](C)(C)CF + [H],4.289
C-H,C#CC1CCC[CH]C1Sc1c[nH]c(CCO)c1[Si](C)(C)CF + [H],4.250
C-H,C#CC1CCCCC1Sc1c[nH]c(C[CH]O)c1[Si](C)(C)CF + [H],4.246
C-O,C#CC1CCCCC1Sc1c[nH]c(C[CH2])c1[Si](C)(C)CF + [OH],4.194
C-H,C#CC1CCCCC1Sc1c[nH]c(CCO)c1[Si](C)(C)[CH]F + [H],4.109
C-S,C#CC1CCCCC1[S] + C[Si](C)(CF)c1[c]c[nH]c1CCO,4.093
C-H,C#CC1CCCC[C]1Sc1c[nH]c(CCO)c1[Si](C)(C)CF + [H],4.028
N-H,C#CC1CCCCC1SC1=C[N]C(CCO)=C1[Si](C)(C)CF + [H],4.011
C-Si,C#CC1CCCCC1Sc1c[nH]c(CCO)c1[Si](C)CF + [CH3],3.960
C-Si,C#CC1CCCCC1Sc1c[nH]c(CCO)c1[Si](C)C + [CH2]F,3.764
C-H,C#CC1CCCCC1Sc1c[nH]c([CH]CO)c1[Si](C)(C)CF + [H],3.745
C-H,C#C[C]1CCCCC1Sc1c[nH]c(CCO)c1[Si](C)(C)CF + [H],3.716
C-C,C#CC1CCCCC1Sc1c[nH]c([CH2])c1[Si](C)(C)CF + [CH2]O,3.251
C-S,C#CC1[CH]CCCC1 + C[Si](C)(CF)c1c([S])c[nH]c1CCO,2.746